## Reaction thermochemistry, computed (isolated molecules, 298.15 K, from a machine-learned potential, ±0.8 kcal/mol)

reaction: type; reaction enthalpy (kcal/mol)
C#Cc1cccc(C(C)(C)C)c1 + chlorine, ClCl -> C#Cc1cccc(C(C)(C)CCl)c1 + hydrogen chloride, Cl: chlorination of a saturated carbon; -28.4
C#Cc1cccc(C(C)(C)C)c1 + nitric acid, O[N+](=O)[O-] -> C#Cc1cccc(C(C)(C)C)c1[N+](=O)[O-] + water, O: nitration of the aromatic ring with nitric acid; -21.5
C#Cc1cccc(C(C)(C)C)c1 + chlorine, ClCl -> C#Cc1cc(C(C)(C)C)ccc1Cl + hydrogen chloride, Cl: chlorination of the aromatic ring; -28.4
C#Cc1cccc(C(C)(C)C)c1 + hydrogen, [H][H] -> C=Cc1cccc(C(C)(C)C)c1: hydrogenation of the C#C bond to C=C; -40.7